Distorted molecules, calculated forces (eV/Å, ±0.009) and positions (Å). Atoms in the order of the SMILES, hydrogens last

# C/N=C(/O)CS

Energy above the relaxed shape: 4.41 eV

atom  Fx (eV/Å)  Fy (eV/Å)  Fz (eV/Å)  x (Å)  y (Å)  z (Å)
C1    -1.24      2.87       4.36       1.37   1.22   -0.38
N2    -5.95      -8.71      -1.91      0.71   0.28   -1.06
C3    6.30       7.49       3.89       -0.44  -0.48  -0.61
O4    -9.20      1.16       5.73       -0.86  -1.56  -1.14
C5    -3.92      -5.11      -7.38      -1.05  -0.09  0.83
S6    1.15       -4.95      3.07       -0.41  -0.90  2.11
H7    -0.35      0.14       -2.45      1.61   1.08   0.78
H8    -0.47      1.21       1.19       0.67   2.04   -0.50
H9    2.21       -0.31      -0.75      2.12   1.70   -0.92
H10   8.96       -3.72      -8.40      -0.24  -1.74  -1.65
H11   0.48       0.11       1.35       -2.13  -0.14  0.53
H12   1.76       6.92       0.82       -0.73  0.80   0.84
H13   0.27       2.91       0.50       -0.62  -2.35  1.74

Bond to hydrogen, length, relaxed length, force on H away from its neighbour:
C1–H7 1.19 1.09 -2.47
C1–H8 1.08 1.08 1.09
C1–H9 1.04 1.09 1.84
O4–H10 0.82 0.97 12.77
C5–H11 1.12 1.09 -0.83
C5–H12 0.95 1.09 7.12
S6–H13 1.51 1.34 -2.95

# C[Si](C)(C)/C=C\C(=O)OCBr

Energy above the relaxed shape: 0.15 eV

atom  Fx (eV/Å)  Fy (eV/Å)  Fz (eV/Å)  x (Å)  y (Å)  z (Å)
C1    1.11       -3.23      0.71       1.81   2.04   1.81
Si2   0.05       -0.04      0.03       1.07   0.80   0.62
C3    0.02       -0.01      0.01       1.50   1.32   -1.12
C4    0.00       -0.01      0.00       1.72   -0.90  1.05
C5    0.01       0.00       0.00       -0.79  0.92   0.94
C6    -0.05      0.01       0.02       -1.82  0.26   0.38
C7    -0.01      0.00       -0.01      -1.63  -0.76  -0.67
O8    0.01       0.00       0.00       -0.58  -1.10  -1.16
O9    0.00       -0.02      0.00       -2.83  -1.29  -1.04
C10   -0.02      0.00       0.01       -2.76  -2.30  -2.01
Br11  0.00       0.00       0.00       -2.39  -4.02  -1.20
H12   0.02       -0.07      0.01       2.90   2.04   1.74
H13   -1.19      3.42       -0.74      1.49   2.97   1.61
H14   0.03       -0.07      -0.01      1.54   1.80   2.84
H15   0.00       0.01       -0.01      1.09   2.30   -1.34
H16   0.00       0.00       0.00       1.13   0.61   -1.85
H17   -0.01      0.00       0.00       2.59   1.39   -1.22
H18   -0.01      0.01       0.00       2.81   -0.91  0.95
H19   0.00       -0.01      0.00       1.31   -1.66  0.39
H20   0.00       0.00       -0.01      1.48   -1.16  2.08
H21   0.00       0.00       0.01       -1.08  1.63   1.70
H22   0.03       -0.01      -0.01      -2.84  0.43   0.68
H23   0.01       0.00       0.00       -3.74  -2.37  -2.46
H24   0.01       0.00       -0.01      -1.97  -2.12  -2.72

Bond to hydrogen, length, relaxed length, force on H away from its neighbour:
C1–H12 1.09 1.09 0.02
C1–H13 1.00 1.09 3.70
C1–H14 1.09 1.09 0.00
C3–H15 1.08 1.08 0.01
C3–H16 1.08 1.08 0.00
C3–H17 1.10 1.10 -0.01
C4–H18 1.09 1.09 -0.01
C4–H19 1.09 1.09 0.01
C4–H20 1.09 1.09 -0.01
C5–H21 1.08 1.08 0.01
C6–H22 1.08 1.08 -0.03
C10–H23 1.08 1.08 -0.01
C10–H24 1.08 1.08 0.01

# COCC/C(=N/CC(=O)O)OC

Energy above the relaxed shape: 1.82 eV

atom  Fx (eV/Å)  Fy (eV/Å)  Fz (eV/Å)  x (Å)  y (Å)  z (Å)
C1    2.53       2.74       -0.81      1.12   1.62   3.44
O2    -0.70      -1.89      1.56       1.09   1.93   2.01
C3    -1.47      0.97       0.76       0.52   0.77   1.35
C4    -4.30      -3.24      1.75       0.47   1.14   -0.13
C5    -0.03      3.97       1.05       -0.02  -0.15  -0.88
N6    -0.41      -0.48      -0.99      -1.26  -0.22  -1.15
C7    -0.43      -2.36      5.84       -1.70  -1.36  -1.94
C8    -1.21      -4.51      -5.00      -3.19  -1.38  -2.01
O9    1.92       3.52       3.11       -3.76  -2.31  -2.70
O10   0.16       2.55       2.19       -3.80  -0.34  -1.58
O11   1.23       -1.73      -0.53      0.85   -1.06  -1.22
C12   0.60       1.72       -2.21      2.26   -0.87  -1.07
H13   -1.73      -0.32      0.50       0.16   1.57   3.85
H14   -0.73      -0.62      -0.54      1.65   2.50   3.92
H15   -0.02      -0.78      -0.54      1.75   0.80   3.74
H16   1.57       0.87       -0.48      -0.55  0.48   1.73
H17   0.44       -0.46      -0.34      1.12   -0.09  1.61
H18   4.35       1.35       -1.54      1.39   1.37   -0.38
H19   0.01       -0.36      -0.43      -0.21  2.00   -0.21
H20   -0.44      1.95       -1.87      -1.44  -2.35  -1.26
H21   1.12       -0.16      -2.44      -1.26  -1.49  -2.85
H22   -1.25      -1.34      -1.17      -3.09  0.25   -1.09
H23   -0.47      0.33       0.24       2.76   -1.80  -1.38
H24   -0.73      -1.72      1.54       2.62   -0.02  -1.82
H25   -0.01      -0.03      0.38       2.55   -0.59  -0.07

Bond to hydrogen, length, relaxed length, force on H away from its neighbour:
C1–H13 1.05 1.10 1.80
C1–H14 1.13 1.09 -1.05
C1–H15 1.08 1.09 0.43
C3–H16 1.17 1.10 -1.80
C3–H17 1.08 1.10 0.53
C4–H18 0.98 1.09 4.79
C4–H19 1.10 1.09 -0.26
C7–H20 1.23 1.09 -2.70
C7–H21 1.02 1.09 2.68
O10–H22 1.05 0.97 -2.15
C12–H23 1.10 1.09 -0.56
C12–H24 1.19 1.08 -2.42
C12–H25 1.08 1.09 0.34

# Cc1ccc(CO/C=C/Br)cc1

Energy above the relaxed shape: 5.06 eV

atom  Fx (eV/Å)  Fy (eV/Å)  Fz (eV/Å)  x (Å)  y (Å)  z (Å)
C1    -0.96      -4.45      1.61       1.23   3.31   1.16
C2    1.75       3.00       14.38      0.95   1.87   0.57
C3    -1.09      1.29       -13.99     0.76   1.57   -0.58
C4    0.42       -8.21      0.17       0.47   0.39   -1.10
C5    -3.07      2.04       -5.52      0.62   -0.84  -0.19
C6    0.77       4.10       -0.36      0.20   -2.26  -0.68
O7    11.24      -1.41      0.19       -0.69  -2.28  -1.83
C8    -12.96     2.41       0.91       -1.82  -2.21  -1.49
C9    0.72       -1.32      -2.91      -2.44  -1.79  -0.33
Br10  0.72       -0.02      0.44       -4.33  -1.60  -0.40
C11   -1.53      -1.32      4.89       0.85   -0.56  1.07
C12   2.24       0.00       3.95       0.85   0.78   1.45
H13   1.14       -0.11      -0.70      0.77   3.33   2.19
H14   -1.35      2.51       -2.12      0.65   3.96   0.65
H15   0.94       0.69       0.28       2.28   3.45   1.10
H16   -0.35      0.46       0.17       0.89   2.31   -1.38
H17   0.03       1.11       0.78       0.31   0.07   -2.16
H18   2.80       -2.17      -1.59      1.12   -2.55  -0.97
H19   -1.43      -1.66      0.93       -0.05  -2.71  0.22
H20   -0.17      -0.33      0.98       -2.44  -2.23  -2.42
H21   -0.23      0.56       1.83       -1.79  -1.64  0.47
H22   1.06       2.19       -2.68      0.64   -1.39  1.99
H23   -0.69      0.63       -1.65      1.09   0.86   2.57

Bond to hydrogen, length, relaxed length, force on H away from its neighbour:
C1–H13 1.13 1.09 -1.11
C1–H14 1.01 1.09 3.46
C1–H15 1.06 1.09 1.01
C3–H16 1.10 1.08 0.14
C4–H17 1.12 1.08 -1.06
C6–H18 1.01 1.09 3.64
C6–H19 1.04 1.09 1.87
C8–H20 1.12 1.08 -0.72
C9–H21 1.04 1.08 1.34
C11–H22 1.26 1.08 -3.59
C12–H23 1.15 1.08 -1.71